Computed geometry (gas phase, Å, at the energy minimum)

15
C3H9NS2
N -0.3660 -1.1616 0.8323
H -1.4658 0.6617 -0.7197
H -0.9770 -0.8590 1.5816
S 0.1135 -1.0841 -2.3206
H 0.3020 -1.8066 1.2340
H -0.5118 2.2427 1.9880
C 1.1185 -0.4366 -0.9572
H 1.8537 -1.1865 -0.6659
H -0.2127 1.8942 -0.6018
H -0.6073 -1.9047 -1.5466
H 1.6614 0.4158 -1.3648
H 1.0456 0.4321 0.9720
S -1.5795 1.7233 1.3703
C -0.6944 1.0745 -0.0722
C 0.3198 -0.0053 0.2706
SMILES: NC(CS)CS

29
C8H14ClN4OP
H 2.5429 -0.6346 -2.2374
C 1.2074 1.1841 3.4923
H -1.1872 -1.5598 -3.6613
H 3.6702 -0.0119 -1.0280
P 1.3937 0.6774 -0.5691
H -3.4782 -1.2050 -2.4690
H 0.1718 -1.4267 -0.2779
Cl -1.4706 -2.9912 -1.8319
C -0.0573 -0.4760 -0.7745
H 2.2713 1.3548 3.6868
N -2.9683 1.0108 0.8813
N -1.6656 0.6823 0.8633
H 2.7569 0.5753 1.4114
N 0.8656 1.3055 2.0772
C -2.6103 -0.5598 -2.3515
C 1.6807 0.4210 1.2465
O -0.1691 -0.7156 -2.1834
H 1.4640 -0.6151 1.5240
C -1.3480 0.0721 -0.2934
C 2.6923 -0.4685 -1.1730
H 0.6235 1.8966 4.0702
H 2.6628 -1.4294 -0.6577
C -2.5202 0.0244 -0.9901
H 0.9564 0.1812 3.8341
C -1.3343 -1.3585 -2.6063
H 1.0207 2.2611 1.7769
H -2.6674 0.2279 -3.1057
H -1.0078 0.9705 1.5907
N -3.4959 0.6071 -0.2446
SMILES: CNC[P@@](C)[C@@H]1O[C@@H](Cl)Cc2nn[nH]c21

29
C8H14ClN4OP
C -0.9630 -2.1908 -0.6759
H 3.5680 2.5447 1.1701
C 0.9885 1.9385 0.9270
H -0.9848 -0.0879 1.6712
H -4.1013 -1.2770 0.1743
H -1.2089 1.4018 -2.1590
C -0.2850 1.6231 -1.6264
C -3.0352 -1.4079 0.3209
H 0.8805 1.6131 1.9654
Cl -2.8702 -2.0845 1.9925
N 0.0071 -3.0002 -1.1772
H 0.0803 2.5858 -1.9849
N 0.9451 -1.3085 -0.2627
N 1.1685 -2.4540 -0.9279
O -2.4914 -0.1243 0.2562
H -2.8525 -2.1456 -1.6711
C 3.3534 1.4760 1.0664
H 1.6825 -0.6446 -0.0188
N 2.1145 1.2156 0.3327
H 1.1855 3.0183 0.9694
C -1.0970 -0.0024 0.5836
H 2.2329 1.5404 -0.6198
H -2.7180 -3.4007 -0.4373
H 4.1857 0.9965 0.5560
C -0.3736 -1.1027 -0.0974
H 0.4404 0.8443 -1.8579
P -0.6892 1.7672 0.1572
H 3.2721 1.0473 2.0637
C -2.4346 -2.3814 -0.6901
SMILES: CNC[P@@](C)[C@H]1O[C@H](Cl)Cc2nn[nH]c21

19
C7H8N2O2
C -1.8159 0.2806 -0.9750
H 2.7643 2.4164 0.1537
C 2.5497 0.5885 1.3064
C 2.2798 1.4703 0.3143
C 0.9475 -0.3079 0.1235
N -2.2310 0.9178 0.1392
N -1.1785 -1.5550 0.6415
H 0.4829 -2.3133 -0.5480
H 0.7475 1.2834 -1.3377
C -1.3362 -1.1260 -0.7494
H -2.4452 1.8955 0.0768
O 1.7508 -0.5063 1.2083
O -1.8281 0.7614 -2.0939
H -2.0667 0.4802 1.0290
C 0.0185 -1.3962 -0.2060
C 1.2317 0.8818 -0.4642
H -1.4063 -2.5362 0.7423
H 3.2455 0.5890 2.1245
H -1.7102 -1.8241 -1.4852
SMILES: NC(=O)[C@@H]1N[C@@H]1c1ccco1

19
C7H8N2O2
H 1.0127 1.3690 -2.4843
H -3.4182 1.4331 2.3347
C 2.2616 -0.5106 -2.4179
C -0.1417 0.5699 0.1578
C -2.3875 0.0172 1.3113
C 2.2989 -1.4578 -1.4528
N -2.5054 1.1717 2.0118
H 2.8370 -0.5052 -3.3259
H -1.6820 1.5484 2.4485
C -0.9759 -0.3549 0.9750
H 0.8974 -0.1458 1.7618
C 0.8391 0.0290 -0.7854
H -0.8182 -1.4131 0.8248
O -3.3259 -0.6569 0.9325
O 1.4366 -1.1470 -0.4432
H -0.5754 1.5142 -0.1407
C 1.3086 0.4664 -1.9805
H 2.8519 -2.3701 -1.3310
N 0.0864 0.4424 1.6035
SMILES: NC(=O)[C@@H]1N[C@H]1c1ccco1

23
C10H11NO
C -1.6678 -3.2062 1.0798
C 2.1448 3.3044 -0.0628
N 0.1990 0.2985 0.0384
C 1.5776 2.1778 0.3870
H -0.3949 -1.5130 1.4911
H 0.5070 1.6677 -1.4687
O -0.5907 -0.3161 -0.9379
C -1.1788 -1.4810 -0.5023
C 0.7133 1.3681 -0.4441
C -1.9759 -2.1141 -1.4511
H 4.0272 4.2590 0.2716
C -1.0157 -2.0154 0.7687
H 1.9427 3.6127 -1.0837
H -3.2370 -3.7892 -1.8595
C 3.0477 4.1756 0.7438
H -1.5432 -3.6278 2.0675
C -2.6178 -3.2986 -1.1219
H -2.0807 -1.6699 -2.4305
H 1.7507 1.8301 1.3979
H 2.6447 5.1859 0.8209
H 3.1819 3.7799 1.7482
C -2.4674 -3.8526 0.1465
H -2.9665 -4.7760 0.4010
SMILES: C/C=C/C=N/Oc1ccccc1